Bond dissociation enthalpy by substituent, calculated (isolated molecules, 298.15 K, from a machine-learned potential, ±0.5 kcal/mol)

substituent: molecule, product, bond dissociation enthalpy (kcal/mol)
2-oxopropyl: COCCC(O)(CC(C)=O)OC, COCC[C](CC(C)=O)OC + [OH], 101.6
4-cyanophenyl: COCCC(O)(OC)c1ccc(C#N)cc1, COCC[C](OC)c1ccc(C#N)cc1 + [OH], 91.9
4-chlorophenyl: COCCC(O)(OC)c1ccc(Cl)cc1, COCC[C](OC)c1ccc(Cl)cc1 + [OH], 92.1
acetamido: COCCC(O)(NC(C)=O)OC, COCC[C](NC(C)=O)OC + [OH], 103.5
cyano: COCCC(O)(C#N)OC, COCC[C](C#N)OC + [OH], 90.4
dimethylamino: COCCC(O)(OC)N(C)C, COCC[C](OC)N(C)C + [OH], 103.7
4-fluorophenyl: COCCC(O)(OC)c1ccc(F)cc1, COCC[C](OC)c1ccc(F)cc1 + [OH], 93.9
4-methoxyphenyl: COCCC(O)(OC)c1ccc(OC)cc1, COCC[C](OC)c1ccc(OC)cc1 + [OH], 94.3
chloromethyl: COCCC(O)(CCl)OC, COCC[C](CCl)OC + [OH], 97.7
H: COCCC(O)OC, CO[CH]CCOC + [OH], 101.6

cyano: N#CC1CCCO1, N#CC1CC[CH]O1 + [H], 95.1
carbamoyl: NC(=O)C1CCCO1, NC(=O)C1CC[CH]O1 + [H], 94.6
methoxy: COC1CCCO1, COC1CC[CH]O1 + [H], 94.7
methylsulfonyloxy: CS(=O)(=O)OC1CCCO1, CS(=O)(=O)OC1CC[CH]O1 + [H], 95.9
dimethylamino: CN(C)C1CCCO1, CN(C)C1CC[CH]O1 + [H], 94.0
chloro: ClC1CCCO1, ClC1CC[CH]O1 + [H], 95.9
nitroamino: O=[N+]([O-])NC1CCCO1, O=[N+]([O-])NC1CC[CH]O1 + [H], 95.0
diazomethyl: [N-]=[N+]=CC1CCCO1, [N-]=[N+]=CC1CC[CH]O1 + [H], 93.4
acetoxy: CC(=O)OC1CCCO1, CC(=O)OC1CC[CH]O1 + [H], 95.4
phenyl: c1ccc(C2CCCO2)cc1, [CH]1CCC(c2ccccc2)O1 + [H], 93.6
nitro: O=[N+]([O-])C1CCCO1, O=[N+]([O-])C1CC[CH]O1 + [H], 96.5
methyl: CC1CCCO1, CC1CC[CH]O1 + [H], 93.3
nitrosooxy: O=NOC1CCCO1, O=NOC1CC[CH]O1 + [H], 95.3
ethyl: CCC1CCCO1, CCC1CC[CH]O1 + [H], 93.3
cyclopropyl: C1COC(C2CC2)C1, [CH]1CCC(C2CC2)O1 + [H], 93.5
mercapto: SC1CCCO1, SC1CC[CH]O1 + [H], 94.7
fluoro: FC1CCCO1, FC1CC[CH]O1 + [H], 95.8
sulfooxy: O=S(=O)(O)OC1CCCO1, O=S(=O)(O)OC1CC[CH]O1 + [H], 97.0
dimethylphosphoryl: CP(C)(=O)C1CCCO1, CP(C)(=O)C1CC[CH]O1 + [H], 94.1
dimethoxyphosphoryloxy: COP(=O)(OC)OC1CCCO1, COP(=O)(OC)OC1CC[CH]O1 + [H], 95.8
carboxy: O=C(O)C1CCCO1, O=C(O)C1CC[CH]O1 + [H], 95.6
H: C1CCOC1, [CH]1CCCO1 + [H], 93.3
phosphono: O=P(O)(O)C1CCCO1, O=P(O)(O)C1CC[CH]O1 + [H], 95.4
ethynyl: C#CC1CCCO1, C#CC1CC[CH]O1 + [H], 94.4
benzyl: c1ccc(CC2CCCO2)cc1, [CH]1CCC(Cc2ccccc2)O1 + [H], 94.0
amino: NC1CCCO1, NC1CC[CH]O1 + [H], 93.1
aminomethyl: NCC1CCCO1, NCC1CC[CH]O1 + [H], 93.9
hydroperoxy: OOC1CCCO1, OOC1CC[CH]O1 + [H], 95.4
bromo: BrC1CCCO1, BrC1CC[CH]O1 + [H], 95.8
tert-butyl: CC(C)(C)C1CCCO1, CC(C)(C)C1CC[CH]O1 + [H], 93.3
azido: [N-]=[N+]=NC1CCCO1, [N-]=[N+]=NC1CC[CH]O1 + [H], 95.1
trifluoromethyl: FC(F)(F)C1CCCO1, FC(F)(F)C1CC[CH]O1 + [H], 95.0
hydroxymethyl: OCC1CCCO1, OCC1CC[CH]O1 + [H], 93.9
methylperoxy: COOC1CCCO1, COOC1CC[CH]O1 + [H], 95.1
hydroxy: OC1CCCO1, OC1CC[CH]O1 + [H], 94.8
azidocarbonyl: [N-]=[N+]=NC(=O)C1CCCO1, [N-]=[N+]=NC(=O)C1CC[CH]O1 + [H], 94.7
acetamido: CC(=O)NC1CCCO1, CC(=O)NC1CC[CH]O1 + [H], 94.7
phosphonooxy: O=P(O)(O)OC1CCCO1, O=P(O)(O)OC1CC[CH]O1 + [H], 96.9
acetyl: CC(=O)C1CCCO1, CC(=O)C1CC[CH]O1 + [H], 94.1
methylthio: CSC1CCCO1, CSC1CC[CH]O1 + [H], 94.9